# Computed conformers of CN[C@H]1CCC[C@@H](S(=O)(=O)Nc2cocc2NN)N1 (isolated molecules, atoms numbered as in the SMILES, hydrogens last, ±0.1 kcal/mol)

conformer: shape | energy above the lowest (kcal/mol)
- 1: C1-N2-C3-C4 62°; C6-C7-S8-O9 74°; C7-S8-N11-C12 69°; S8-N11-C12-C13 89°; C15-C16-N17-N18 130°; N2 on C3 equatorial; S8 on C7 equatorial; hydrogen bond N18-H···N19 2.16 Å | 0.00
- 2: C1-N2-C3-C4 176°; C6-C7-S8-O9 -55°; C7-S8-N11-C12 92°; S8-N11-C12-C13 -114°; C15-C16-N17-N18 12°; N2 on C3 equatorial; S8 on C7 equatorial; hydrogen bond N17-H···O10 2.25 Å | 0.99
- 3: C1-N2-C3-C4 67°; C6-C7-S8-O9 72°; C7-S8-N11-C12 -94°; S8-N11-C12-C13 115°; C15-C16-N17-N18 -11°; N2 on C3 equatorial; S8 on C7 equatorial; hydrogen bond N17-H···O9 2.21 Å | 2.44
- 4: C1-N2-C3-C4 67°; C6-C7-S8-O9 -60°; C7-S8-N11-C12 176°; S8-N11-C12-C13 -77°; C15-C16-N17-N18 94°; N2 on C3 equatorial; S8 on C7 equatorial | 3.70
- 5: C1-N2-C3-C4 67°; C6-C7-S8-O9 66°; C7-S8-N11-C12 -60°; S8-N11-C12-C13 -30°; C15-C16-N17-N18 -6°; N2 on C3 equatorial; S8 on C7 equatorial | 6.03